## Computed enthalpies of isomers (gas phase, 298.15 K)

### C14H14S (±3 kJ/mol)

| isomer | ΔH relative to the lowest isomer listed (kJ/mol) |
| --- | --- |
| Sc1cccc(CCc2ccccc2)c1 | 0 |
| SCc1cccc(Cc2ccccc2)c1 | 6 |
| C=CCc1ccc(-c2ccc(C)cc2)s1 | 65 |

### C12H12O2 (±1 kJ/mol)

| isomer | ΔH relative to the lowest isomer listed (kJ/mol) |
| --- | --- |
| O=CCC(=O)/C=C/Cc1ccccc1 | 0 |
| O=CCC(=O)/C=C\Cc1ccccc1 | 11 |

### C6H10O3S (±0.8 kJ/mol)

| isomer | ΔH relative to the lowest isomer listed (kJ/mol) |
| --- | --- |
| C#C[C@H](O)[C@H](O)C[S@@](C)=O | 0 |
| C#C[C@H](O)[C@H](O)C[S@](C)=O | 1 |
| C#C[C@H](O)[C@@H](O)C[S@](C)=O | 3 |
| C#C[C@H](O)[C@@H](O)C[S@@](C)=O | 3 |

### C4H12BNO2Si (±0.8 kJ/mol)

| isomer | ΔH relative to the lowest isomer listed (kJ/mol) |
| --- | --- |
| CN(/C=C/[SiH3])CB(O)O | 0 |
| CN(/C=C\[SiH3])CB(O)O | 19 |